**Calculated bond lengths and angles (isolated molecules, atoms numbered as in the SMILES, hydrogens last)**

c1cc2c(cn1)CC[C@H](C[C@@]13CCCCC[C@H]1SCC3)CS2:

{"bond": "C1:C2", "length_angstrom": 1.388}
{"bond": "C2:C3", "length_angstrom": 1.392}
{"bond": "C3:C4", "length_angstrom": 1.398}
{"bond": "C4:C5", "length_angstrom": 1.396}
{"bond": "C5:N6", "length_angstrom": 1.333}
{"bond": "C4-C7", "length_angstrom": 1.500}
{"bond": "C7-C8", "length_angstrom": 1.533}
{"bond": "C8-C9", "length_angstrom": 1.528}
{"bond": "C9-C10", "length_angstrom": 1.546}
{"bond": "C10-C11", "length_angstrom": 1.538}
{"bond": "C11-C12", "length_angstrom": 1.535}
{"bond": "C12-C13", "length_angstrom": 1.526}
{"bond": "C13-C14", "length_angstrom": 1.529}
{"bond": "C14-C15", "length_angstrom": 1.528}
{"bond": "C15-C16", "length_angstrom": 1.540}
{"bond": "C16-C17", "length_angstrom": 1.527}
{"bond": "C17-S18", "length_angstrom": 1.835}
{"bond": "S18-C19", "length_angstrom": 1.817}
{"bond": "C19-C20", "length_angstrom": 1.522}
{"bond": "C9-C21", "length_angstrom": 1.527}
{"bond": "C21-S22", "length_angstrom": 1.814}
{"bond": "N6:C1", "length_angstrom": 1.335}
{"bond": "C17-C11", "length_angstrom": 1.543}
{"bond": "S22-C3", "length_angstrom": 1.763}
{"bond": "C20-C11", "length_angstrom": 1.536}

{"angle": "C2-C1-N6", "value_degrees": 123.4}
{"angle": "C1-C2-C3", "value_degrees": 119.0}
{"angle": "C2-C3-C4", "value_degrees": 118.8}
{"angle": "C2-C3-S22", "value_degrees": 119.2}
{"angle": "C4-C3-S22", "value_degrees": 122.0}
{"angle": "C3-C4-C5", "value_degrees": 116.8}
{"angle": "C3-C4-C7", "value_degrees": 122.9}
{"angle": "C5-C4-C7", "value_degrees": 120.3}
{"angle": "C4-C5-N6", "value_degrees": 125.2}
{"angle": "C5-N6-C1", "value_degrees": 116.8}
{"angle": "C4-C7-C8", "value_degrees": 115.2}
{"angle": "C7-C8-C9", "value_degrees": 116.0}
{"angle": "C8-C9-C10", "value_degrees": 110.4}
{"angle": "C8-C9-C21", "value_degrees": 113.4}

c1cc2c(cn1)CC[C@H](C[C@@]13CCCCC[C@@H]1SCC3)CS2:

{"bond": "C1:C2", "length_angstrom": 1.388}
{"bond": "C2:C3", "length_angstrom": 1.393}
{"bond": "C3:C4", "length_angstrom": 1.399}
{"bond": "C4:C5", "length_angstrom": 1.396}
{"bond": "C5:N6", "length_angstrom": 1.333}
{"bond": "C4-C7", "length_angstrom": 1.500}
{"bond": "C7-C8", "length_angstrom": 1.533}
{"bond": "C8-C9", "length_angstrom": 1.527}
{"bond": "C9-C10", "length_angstrom": 1.543}
{"bond": "C10-C11", "length_angstrom": 1.544}
{"bond": "C11-C12", "length_angstrom": 1.542}
{"bond": "C12-C13", "length_angstrom": 1.529}
{"bond": "C13-C14", "length_angstrom": 1.527}
{"bond": "C14-C15", "length_angstrom": 1.530}
{"bond": "C15-C16", "length_angstrom": 1.530}
{"bond": "C16-C17", "length_angstrom": 1.530}
{"bond": "C17-S18", "length_angstrom": 1.832}
{"bond": "S18-C19", "length_angstrom": 1.822}
{"bond": "C19-C20", "length_angstrom": 1.524}
{"bond": "C9-C21", "length_angstrom": 1.527}
{"bond": "C21-S22", "length_angstrom": 1.813}
{"bond": "N6:C1", "length_angstrom": 1.335}
{"bond": "C17-C11", "length_angstrom": 1.545}
{"bond": "S22-C3", "length_angstrom": 1.763}
{"bond": "C20-C11", "length_angstrom": 1.535}

{"angle": "C2-C1-N6", "value_degrees": 123.4}
{"angle": "C1-C2-C3", "value_degrees": 119.1}
{"angle": "C2-C3-C4", "value_degrees": 118.7}
{"angle": "C2-C3-S22", "value_degrees": 118.8}
{"angle": "C4-C3-S22", "value_degrees": 122.5}
{"angle": "C3-C4-C5", "value_degrees": 116.8}
{"angle": "C3-C4-C7", "value_degrees": 123.3}
{"angle": "C5-C4-C7", "value_degrees": 119.9}
{"angle": "C4-C5-N6", "value_degrees": 125.3}
{"angle": "C5-N6-C1", "value_degrees": 116.7}
{"angle": "C4-C7-C8", "value_degrees": 115.8}
{"angle": "C7-C8-C9", "value_degrees": 115.4}
{"angle": "C8-C9-C10", "value_degrees": 110.7}
{"angle": "C8-C9-C21", "value_degrees": 113.5}

Fc1ccc(N2C[C@H]2c2ccco2)cc1:

{"bond": "F1-C2", "length_angstrom": 1.345}
{"bond": "C2:C3", "length_angstrom": 1.383}
{"bond": "C3:C4", "length_angstrom": 1.389}
{"bond": "C4:C5", "length_angstrom": 1.394}
{"bond": "C5-N6", "length_angstrom": 1.414}
{"bond": "N6-C7", "length_angstrom": 1.455}
{"bond": "C7-C8", "length_angstrom": 1.494}
{"bond": "C8-C9", "length_angstrom": 1.468}
{"bond": "C9:C10", "length_angstrom": 1.356}
{"bond": "C10:C11", "length_angstrom": 1.433}
{"bond": "C11:C12", "length_angstrom": 1.354}
{"bond": "C12:O13", "length_angstrom": 1.362}
{"bond": "C5:C14", "length_angstrom": 1.393}
{"bond": "C14:C15", "length_angstrom": 1.390}
{"bond": "C15:C2", "length_angstrom": 1.382}
{"bond": "C8-N6", "length_angstrom": 1.453}
{"bond": "O13:C9", "length_angstrom": 1.362}

{"angle": "F1-C2-C3", "value_degrees": 119.0}
{"angle": "F1-C2-C15", "value_degrees": 119.0}
{"angle": "C3-C2-C15", "value_degrees": 122.1}
{"angle": "C2-C3-C4", "value_degrees": 118.8}
{"angle": "C3-C4-C5", "value_degrees": 120.4}
{"angle": "C4-C5-N6", "value_degrees": 119.9}
{"angle": "C4-C5-C14", "value_degrees": 119.6}
{"angle": "N6-C5-C14", "value_degrees": 120.4}
{"angle": "C5-N6-C7", "value_degrees": 118.2}
{"angle": "C5-N6-C8", "value_degrees": 117.7}
{"angle": "C7-N6-C8", "value_degrees": 61.8}
{"angle": "N6-C7-C8", "value_degrees": 59.0}
{"angle": "C7-C8-C9", "value_degrees": 122.1}
{"angle": "C7-C8-N6", "value_degrees": 59.2}